# Calculated isomers of C7H10O3 (gas phase, 298.15 K, ±0.8 kJ/mol)

| isomer | enthalpy above the lowest of these (kJ/mol) |
| --- | --- |
| C#C[C@@H](O)[C@H](O)CC(C)=O | 1.7 |
| C#C[C@@H](O)[C@@H](O)CC(C)=O | 0.0 |